Conformers of CC(C)(C)[C@H](Cl)CCCF (computed, gas phase, atoms numbered as in the SMILES, hydrogens last, ±0.1 kcal/mol)

conformer	shape	energy above the lowest (kcal/mol)
1	C1-C2-C5-Cl6 64°; C2-C5-C7-C8 -172°; C5-C7-C8-C9 176°; C7-C8-C9-F10 -62°	0.00
2	C1-C2-C5-Cl6 -176°; C2-C5-C7-C8 -178°; C5-C7-C8-C9 53°; C7-C8-C9-F10 53°	0.09
3	C1-C2-C5-Cl6 -174°; C2-C5-C7-C8 -170°; C5-C7-C8-C9 177°; C7-C8-C9-F10 -179°	1.06
4	C1-C2-C5-Cl6 -59°; C2-C5-C7-C8 -178°; C5-C7-C8-C9 57°; C7-C8-C9-F10 172°	1.54
5	C1-C2-C5-Cl6 -60°; C2-C5-C7-C8 -176°; C5-C7-C8-C9 -106°; C7-C8-C9-F10 -64°	2.11